Bond dissociation enthalpies, computed (isolated molecules, 298.15 K, machine-learned potential, ±1.9 kJ/mol)

COc1ccc(O)[nH]1:

bond: radicals formed | bond dissociation enthalpy (kJ/mol)
C-H: COc1[c]cc(O)[nH]1 + [H] | 502.2
C-H: COc1c[c]c(O)[nH]1 + [H] | 500.4
C-O: COc1cc[c][nH]1 + [OH] | 480.7
C-O: C[O] + Oc1cc[c][nH]1 | 445.8
C-H: [CH2]Oc1ccc(O)[nH]1 + [H] | 410.6
N-H: COC1=CC=C(O)[N]1 + [H] | 285.0
O-H: COc1ccc([O])[nH]1 + [H] | 262.5
C-O: [CH3] + [O]c1ccc(O)[nH]1 | 173.8

OCC(S)CC(F)(F)F:

C-F: OCC(S)C[C](F)F + [F] | 529.3
O-H: [O]CC(S)CC(F)(F)F + [H] | 441.1
C-H: OCC(S)[CH]C(F)(F)F + [H] | 420.7
C-C: [CH2]C(S)CO + F[C](F)F | 407.9
C-H: O[CH]C(S)CC(F)(F)F + [H] | 396.4
C-O: [OH] + [CH2]C(S)CC(F)(F)F | 393.4
C-H: OC[C](S)CC(F)(F)F + [H] | 391.0
S-H: OCC([S])CC(F)(F)F + [H] | 367.2
C-C: OC[CH]S + [CH2]C(F)(F)F | 354.6
C-C: [CH2]O + FC(F)(F)C[CH]S | 338.3
C-S: OC[CH]CC(F)(F)F + [SH] | 308.9

CN(C)C1CN1:

C-H: CN(C)C1[CH]N1 + [H] | 440.5
C-H: CN(C)[C]1CN1 + [H] | 413.7
N-H: CN(C)C1C[N]1 + [H] | 401.5
C-H: [CH2]N(C)C1CN1 + [H] | 391.2
C-N: C[N]C + [CH]1CN1 | 370.8
C-N: [CH3] + C[N]C1CN1 | 316.7

CSC=CCC(=O)O:

C-H: CSC=[C]CC(=O)O + [H] | 461.4
O-H: CSC=CCC([O])=O + [H] | 459.7
C-O: CSC=CC[C]=O + [OH] | 458.1
C-H: CS[C]=CCC(=O)O + [H] | 434.4
C-C: [CH]=CSC + [CH2]C(=O)O | 409.2
C-H: [CH2]SC=CCC(=O)O + [H] | 393.6
C-S: C[S] + [CH]=CCC(=O)O | 359.7
C-H: CSC=C[CH]C(=O)O + [H] | 327.5
C-C: [CH2]C=CSC + O=[C]O | 314.4
C-S: [CH3] + O=C(O)CC=C[S] | 281.0

NC1COC2SCCC12:

N-H: [NH]C1COC2SCCC12 + [H] | 418.2
C-H: NC1COC2SCC[C]12 + [H] | 417.2
C-H: NC1COC2SC[CH]C12 + [H] | 414.6
C-H: NC1[CH]OC2SCCC12 + [H] | 393.8
C-H: NC1CO[C]2SCCC21 + [H] | 392.7
C-H: NC1COC2S[CH]CC12 + [H] | 386.9
C-H: N[C]1COC2SCCC12 + [H] | 381.9
C-N: [NH2] + [CH]1COC2SCCC12 | 351.4

c1cc(C2CO2)no1:

C-H: [c]1conc1C1CO1 + [H] | 510.5
C-H: [c]1cc(C2CO2)no1 + [H] | 497.2
C-C: [c]1ccon1 + [CH]1CO1 | 478.1
C-H: [CH]1OC1c1ccon1 + [H] | 435.1
C-H: c1cc([C]2CO2)no1 + [H] | 420.1

CC(N)S(C)=O:

N-H: CC([NH])S(C)=O + [H] | 420.8
C-H: [CH2]C(N)S(C)=O + [H] | 419.0
C-H: [CH2]S(=O)C(C)N + [H] | 417.5
C-H: C[C](N)S(C)=O + [H] | 375.2
C-N: C[CH]S(C)=O + [NH2] | 364.8
C-C: [CH3] + CS(=O)[CH]N | 343.8
C-S: CC(N)[S]=O + [CH3] | 229.2
C-S: C[CH]N + C[S]=O | 207.8

C=COC(N)C=C:

C-H: [CH]=COC(N)C=C + [H] | 476.4
C-H: [CH]=CC(N)OC=C + [H] | 468.1
C-H: C=[C]C(N)OC=C + [H] | 463.8
C-H: C=[C]OC(N)C=C + [H] | 450.6
N-H: C=COC([NH])C=C + [H] | 434.5
C-O: [CH]=C + C=CC(N)[O] | 422.5
C-C: C=CO[CH]N + [CH]=C | 410.4
C-H: C=CO[C](N)C=C + [H] | 343.2
C-N: C=C[CH]OC=C + [NH2] | 314.9
C-O: C=C[O] + C=C[CH]N | 206.0